## Calculated bonds broken and formed (gas phase, 298.15 K, bond dissociation enthalpies in kJ/mol, machine-learned potential, ±2 kJ/mol)

COCC(=O)NCN + S (hydrogen sulfide) -> CS (methanethiol) + NCNC(=O)CO; broken C-O in COCC(=O)NCN 350.2, S-H in S (hydrogen sulfide) 380.5; formed C-S in CS (methanethiol) 311.1, O-H in NCNC(=O)CO 441.6; ΔH 730.7 - 752.7 = -22.0 kJ/mol